**Vibrations (computed, isolated molecules, harmonic)**

**C=C(C)/C=C\C=C\NC(C)=O, C9H13NO**

Harmonic vibrations (cm^-1): 39, 44, 49, 71, 100, 160, 169, 250, 276, 299, 315, 383, 410, 438, 508, 515, 559, 615, 634, 704, 732, 806, 813, 858, 903, 955, 966, 991, 1006, 1010, 1034, 1057, 1070, 1129, 1206, 1249, 1271, 1310, 1322, 1352, 1404, 1406, 1435, 1463, 1479, 1495, 1497, 1513, 1533, 1634, 1669, 1696, 1767, 3034, 3056, 3101, 3126, 3134, 3138, 3147, 3160, 3160, 3209, 3218, 3238, 3644
Zero-point energy: 127.1 kcal/mol
Entropy at 298.15 K (vibrations below 60 cm^-1 counted as 60): 467.8 J/(mol K)
Rotational constants (GHz): 3.696, 0.343, 0.315

**O=S(=O)(Nc1cccc2ccccc12)c1ccc(C(F)(F)F)cc1, C17H12F3NO2S**

Harmonic vibrations (cm^-1): 6, 17, 23, 57, 60, 90, 116, 129, 162, 180, 209, 226, 247, 260, 300, 328, 384, 403, 408, 420, 433, 439, 460, 474, 499, 516, 518, 539, 556, 577, 586, 610, 619, 634, 638, 667, 723, 742, 750, 758, 790, 798, 802, 808, 856, 860, 863, 880, 912, 937, 971, 985, 992, 999, 1000, 1035, 1036, 1063, 1085, 1103, 1119, 1126, 1162, 1180, 1183, 1188, 1202, 1211, 1212, 1231, 1268, 1290, 1329, 1332, 1336, 1356, 1394, 1411, 1428, 1432, 1445, 1482, 1499, 1537, 1553, 1625, 1626, 1643, 1657, 1676, 3178, 3182, 3184, 3197, 3203, 3203, 3206, 3209, 3216, 3220, 3220, 3572
Zero-point energy: 163.6 kcal/mol
Entropy at 298.15 K (vibrations below 60 cm^-1 counted as 60): 596.8 J/(mol K)
Rotational constants (GHz): 0.310, 0.194, 0.143

**C[C@@H]1[C@H](C)CCN[C@H]1[N+](=O)[O-], C7H14N2O2**

Harmonic vibrations (cm^-1): 38, 96, 145, 188, 205, 235, 259, 299, 321, 342, 369, 407, 487, 514, 545, 567, 657, 754, 776, 800, 862, 872, 894, 957, 982, 988, 1027, 1053, 1063, 1112, 1137, 1172, 1188, 1230, 1240, 1277, 1316, 1333, 1344, 1358, 1370, 1387, 1398, 1414, 1416, 1418, 1436, 1488, 1502, 1504, 1513, 1518, 1524, 1526, 1600, 2998, 3002, 3034, 3041, 3048, 3082, 3087, 3090, 3098, 3110, 3111, 3119, 3139, 3572
Zero-point energy: 137.2 kcal/mol
Entropy at 298.15 K (vibrations below 60 cm^-1 counted as 60): 421.0 J/(mol K)
Rotational constants (GHz): 1.561, 0.933, 0.827

**C[C@H]1[C@H](C)CCN[C@@H]1[N+](=O)[O-], C7H14N2O2**

Harmonic vibrations (cm^-1): 63, 108, 143, 185, 215, 246, 263, 284, 290, 358, 384, 444, 471, 482, 568, 591, 664, 750, 760, 804, 859, 869, 888, 961, 984, 1003, 1025, 1035, 1086, 1091, 1133, 1168, 1172, 1211, 1244, 1265, 1324, 1339, 1342, 1364, 1378, 1386, 1393, 1406, 1415, 1425, 1438, 1487, 1502, 1505, 1515, 1518, 1526, 1532, 1602, 3024, 3030, 3040, 3042, 3049, 3081, 3085, 3090, 3099, 3113, 3115, 3120, 3131, 3576
Zero-point energy: 137.3 kcal/mol
Entropy at 298.15 K (vibrations below 60 cm^-1 counted as 60): 418.7 J/(mol K)
Rotational constants (GHz): 1.436, 1.017, 0.962

**C=Cc1nccc(CO)n1, C7H8N2O**

Harmonic vibrations (cm^-1): 48, 82, 164, 171, 212, 265, 405, 427, 457, 473, 528, 607, 633, 677, 760, 834, 846, 953, 972, 1008, 1011, 1020, 1037, 1046, 1117, 1126, 1208, 1262, 1268, 1308, 1328, 1340, 1385, 1464, 1469, 1489, 1513, 1610, 1624, 1682, 3014, 3042, 3161, 3176, 3197, 3208, 3260, 3697
Zero-point energy: 89.5 kcal/mol
Entropy at 298.15 K (vibrations below 60 cm^-1 counted as 60): 392.8 J/(mol K)
Rotational constants (GHz): 2.462, 0.979, 0.703

**NC[C@@H]1CCCCNC1, C7H16N2**

Harmonic vibrations (cm^-1): 75, 132, 164, 232, 238, 270, 298, 347, 399, 453, 476, 514, 561, 745, 790, 821, 830, 867, 898, 918, 964, 980, 1016, 1035, 1058, 1080, 1100, 1119, 1172, 1177, 1208, 1236, 1252, 1267, 1299, 1310, 1338, 1345, 1367, 1384, 1394, 1398, 1403, 1428, 1436, 1481, 1483, 1494, 1504, 1505, 1507, 1517, 1658, 2932, 2937, 2968, 3010, 3015, 3025, 3046, 3050, 3064, 3068, 3070, 3076, 3093, 3503, 3553, 3591
Zero-point energy: 147.2 kcal/mol
Entropy at 298.15 K (vibrations below 60 cm^-1 counted as 60): 389.3 J/(mol K)
Rotational constants (GHz): 2.952, 1.068, 0.873